# Bond dissociation enthalpy by substituent, computed (gas phase, 298.15 K, ±2 kJ/mol)

substituent	molecule	product	bond dissociation enthalpy (kJ/mol)
dimethylamino	CN(C)c1cccc2cc(Cl)[nH]c12	CN(C)c1cc[c]c2cc(Cl)[nH]c12 + [H]	471.6
acetyl	CC(=O)c1cccc2cc(Cl)[nH]c12	CC(=O)c1cc[c]c2cc(Cl)[nH]c12 + [H]	473.7
methoxycarbonyl	COC(=O)c1cccc2cc(Cl)[nH]c12	COC(=O)c1cc[c]c2cc(Cl)[nH]c12 + [H]	473.8
carboxy	O=C(O)c1cccc2cc(Cl)[nH]c12	O=C(O)c1cc[c]c2cc(Cl)[nH]c12 + [H]	473.8
H	Clc1cc2ccccc2[nH]1	Clc1cc2[c]cccc2[nH]1 + [H]	474.0
carbamoyl	NC(=O)c1cccc2cc(Cl)[nH]c12	NC(=O)c1cc[c]c2cc(Cl)[nH]c12 + [H]	474.1
cyclopropyl	Clc1cc2cccc(C3CC3)c2[nH]1	Clc1cc2[c]ccc(C3CC3)c2[nH]1 + [H]	474.6
benzyl	Clc1cc2cccc(Cc3ccccc3)c2[nH]1	Clc1cc2[c]ccc(Cc3ccccc3)c2[nH]1 + [H]	474.7
mercapto	Sc1cccc2cc(Cl)[nH]c12	Sc1cc[c]c2cc(Cl)[nH]c12 + [H]	474.8
phenyl	Clc1cc2cccc(-c3ccccc3)c2[nH]1	Clc1cc2[c]ccc(-c3ccccc3)c2[nH]1 + [H]	475.0
ethynyl	C#Cc1cccc2cc(Cl)[nH]c12	C#Cc1cc[c]c2cc(Cl)[nH]c12 + [H]	475.1
cyano	N#Cc1cccc2cc(Cl)[nH]c12	N#Cc1cc[c]c2cc(Cl)[nH]c12 + [H]	475.4
nitro	O=[N+]([O-])c1cccc2cc(Cl)[nH]c12	O=[N+]([O-])c1cc[c]c2cc(Cl)[nH]c12 + [H]	476.0
chloro	Clc1cc2cccc(Cl)c2[nH]1	Clc1cc2[c]ccc(Cl)c2[nH]1 + [H]	476.8
acetamido	CC(=O)Nc1cccc2cc(Cl)[nH]c12	CC(=O)Nc1cc[c]c2cc(Cl)[nH]c12 + [H]	476.9
amino	Nc1cccc2cc(Cl)[nH]c12	Nc1cc[c]c2cc(Cl)[nH]c12 + [H]	477.4
methoxy	COc1cccc2cc(Cl)[nH]c12	COc1cc[c]c2cc(Cl)[nH]c12 + [H]	477.9
fluoro	Fc1cccc2cc(Cl)[nH]c12	Fc1cc[c]c2cc(Cl)[nH]c12 + [H]	478.0
hydroxy	Oc1cccc2cc(Cl)[nH]c12	Oc1cc[c]c2cc(Cl)[nH]c12 + [H]	478.1
acetoxy	CC(=O)Oc1cccc2cc(Cl)[nH]c12	CC(=O)Oc1cc[c]c2cc(Cl)[nH]c12 + [H]	483.3

substituent	molecule	product	bond dissociation enthalpy (kJ/mol)
aminomethyl	COc1cccc(C(=O)NCCN)c1	COc1c[c]cc(C(=O)NCCN)c1 + [H]	470.5
hydroxymethyl	COc1cccc(C(=O)NCCO)c1	COc1c[c]cc(C(=O)NCCO)c1 + [H]	471.5
tert-butyl	COc1cccc(C(=O)NCC(C)(C)C)c1	COc1c[c]cc(C(=O)NCC(C)(C)C)c1 + [H]	471.6
isopropyl	COc1cccc(C(=O)NCC(C)C)c1	COc1c[c]cc(C(=O)NCC(C)C)c1 + [H]	471.7
phenyl	COc1cccc(C(=O)NCc2ccccc2)c1	COc1c[c]cc(C(=O)NCc2ccccc2)c1 + [H]	471.8
H	CNC(=O)c1cccc(OC)c1	CNC(=O)c1c[c]cc(OC)c1 + [H]	471.9
dimethylamino	COc1cccc(C(=O)NCN(C)C)c1	COc1c[c]cc(C(=O)NCN(C)C)c1 + [H]	471.9
acetyl	COc1cccc(C(=O)NCC(C)=O)c1	COc1c[c]cc(C(=O)NCC(C)=O)c1 + [H]	472.1
ethynyl	C#CCNC(=O)c1cccc(OC)c1	C#CCNC(=O)c1c[c]cc(OC)c1 + [H]	472.2
methoxycarbonyl	COC(=O)CNC(=O)c1cccc(OC)c1	COC(=O)CNC(=O)c1c[c]cc(OC)c1 + [H]	472.2
formyl	COc1cccc(C(=O)NCC=O)c1	COc1c[c]cc(C(=O)NCC=O)c1 + [H]	472.3
mercapto	COc1cccc(C(=O)NCS)c1	COc1c[c]cc(C(=O)NCS)c1 + [H]	472.4
hydroxy	COc1cccc(C(=O)NCO)c1	COc1c[c]cc(C(=O)NCO)c1 + [H]	472.5
acetamido	COc1cccc(C(=O)NCNC(C)=O)c1	COc1c[c]cc(C(=O)NCNC(C)=O)c1 + [H]	472.5
cyano	COc1cccc(C(=O)NCC#N)c1	COc1c[c]cc(C(=O)NCC#N)c1 + [H]	472.8
carbamoyl	COc1cccc(C(=O)NCC(N)=O)c1	COc1c[c]cc(C(=O)NCC(N)=O)c1 + [H]	472.8
trifluoromethyl	COc1cccc(C(=O)NCC(F)(F)F)c1	COc1c[c]cc(C(=O)NCC(F)(F)F)c1 + [H]	472.9
bromo	COc1cccc(C(=O)NCBr)c1	COc1c[c]cc(C(=O)NCBr)c1 + [H]	473.0
nitro	COc1cccc(C(=O)NC[N+](=O)[O-])c1	COc1c[c]cc(C(=O)NC[N+](=O)[O-])c1 + [H]	473.1
methylsulfonyl	COc1cccc(C(=O)NCS(C)(=O)=O)c1	COc1c[c]cc(C(=O)NCS(C)(=O)=O)c1 + [H]	473.4

substituent	molecule	product	bond dissociation enthalpy (kJ/mol)
H	CC#CCC(=O)SC	CC#CC[C]=O + C[S]	311.6
hydroxymethyl	CC#CCC(=O)SCCO	CC#CC[C]=O + OCC[S]	315.0
difluoromethyl	CC#CCC(=O)SCC(F)F	CC#CC[C]=O + FC(F)C[S]	316.6
2-oxopropyl	CC#CCC(=O)SCCC(C)=O	CC#CC[C]=O + CC(=O)CC[S]	317.7
amino	CC#CCC(=O)SCN	CC#CC[C]=O + NC[S]	319.6
2-thienyl	CC#CCC(=O)SCc1cccs1	CC#CC[C]=O + [S]Cc1cccs1	322.8
4-chlorophenyl	CC#CCC(=O)SCc1ccc(Cl)cc1	CC#CC[C]=O + [S]Cc1ccc(Cl)cc1	325.5